# Geometry, computed (isolated molecules, Å, at the energy minimum)

## OC[C@H]1O[C@@H]1Cc1ccccc1, C10H12O2

24
OC[C@H]1O[C@@H]1Cc1ccccc1
O 1.3606 1.3886 -3.5820
C 1.7986 0.4683 -2.6084
C 0.8818 0.4336 -1.4152
O 0.3583 1.7178 -1.0377
C -0.5446 0.7126 -1.5351
C -1.5754 0.1871 -0.5647
C -1.0111 -0.2683 0.7516
C -0.8193 -1.6252 1.0090
C -0.2614 -2.0515 2.2097
C 0.1146 -1.1199 3.1704
C -0.0757 0.2363 2.9248
C -0.6352 0.6584 1.7242
H 1.1415 2.1952 -3.1044
H 1.8261 -0.5145 -3.0781
H 2.8114 0.7091 -2.2699
H 1.2169 -0.1655 -0.5748
H -0.9192 0.9383 -2.5273
H -2.0916 -0.6422 -1.0524
H -2.3171 0.9728 -0.4058
H -1.1143 -2.3540 0.2645
H -0.1263 -3.1079 2.3949
H 0.5461 -1.4484 4.1053
H 0.2098 0.9661 3.6693
H -0.7746 1.7132 1.5320

Rotational constants (GHz): 2.155, 0.489, 0.486

## OC[C@H]1O[C@H]1OC(F)(F)F, C4H5F3O3

15
OC[C@H]1O[C@H]1OC(F)(F)F
O 1.2867 0.7041 2.6396
C 0.3235 0.9142 1.6248
C 0.9588 0.8004 0.2723
O 1.2695 -0.5599 -0.1387
C 0.2977 0.1508 -0.8457
O -1.0309 -0.2511 -0.6541
C -1.4804 -1.1608 -1.5461
F -2.7126 -1.4824 -1.2106
F -0.7345 -2.2608 -1.5657
F -1.4921 -0.6738 -2.7902
H 1.5950 -0.2019 2.5612
H -0.5060 0.2124 1.7056
H -0.0580 1.9240 1.7657
H 1.7545 1.5044 0.0595
H 0.5289 0.3804 -1.8776

Rotational constants (GHz): 3.065, 0.684, 0.655

## OC[C@H]1O[C@@H]1OC(F)(F)F, C4H5F3O3

15
OC[C@H]1O[C@@H]1OC(F)(F)F
O 2.2359 0.9322 -0.8911
C 1.8582 -0.3820 -1.2277
C 0.6613 -0.8409 -0.4433
O 0.6766 -0.4710 0.9568
C -0.2927 0.0949 0.1114
O -1.5955 -0.3834 0.2842
C -2.3740 0.3716 1.0885
F -1.8386 0.5461 2.2934
F -3.5345 -0.2373 1.2181
F -2.5872 1.5869 0.5769
H 2.4071 0.9438 0.0549
H 2.6781 -1.0873 -1.0639
H 1.6187 -0.3848 -2.2898
H 0.3119 -1.8513 -0.6226
H -0.2254 1.1625 -0.0458

Rotational constants (GHz): 3.302, 0.662, 0.648